Distorted molecules, calculated positions (Å) and forces (eV/Å, ±0.009). Atoms in the order of the SMILES, hydrogens last

C1=CC(c2cccs2)C=CN1:

Energy above the relaxed shape: 11.82 eV

{"atoms": ["C", "C", "C", "C", "C", "C", "C", "S", "C", "C", "N", "H", "H", "H", "H", "H", "H", "H", "H", "H"],
 "positions": [[-0.69, -2.24, 1.24], [0.36, -1.6, 0.89], [0.52, -0.31, 0.32], [0.53, 0.71, -0.65], [1.63, 1.02, -1.4], [1.26, 1.62, -2.61], [0.03, 1.2, -2.99], [-0.81, 0.34, -1.78], [-0.44, 0.69, 1.39], [-1.59, -0.02, 2.0], [-1.4, -1.44, 2.01], [-0.92, -2.98, 1.38], [0.9, -2.05, -0.02], [1.57, 0.05, 1.19], [2.69, 1.24, -0.98], [2.04, 2.08, -3.3], [-0.37, 1.41, -3.91], [-0.51, 1.59, 1.57], [-2.08, 0.53, 2.77], [-2.39, -1.75, 2.43]],
 "forces": [[4.5, 22.21, -1.42], [5.25, -2.73, -9.28], [1.81, 8.01, 11.55], [-0.22, -4.49, -3.82], [2.53, 3.44, 1.1], [1.69, -0.62, -1.87], [0.48, 0.19, 0.71], [0.23, 1.41, 0.01], [-4.54, -11.98, 0.28], [7.59, 1.03, -3.07], [-10.27, 2.51, 5.2], [-5.91, -24.02, 3.16], [0.22, -1.46, 1.83], [-1.6, -0.57, -2.88], [-1.9, -0.88, -0.38], [-1.35, -0.35, 0.88], [-1.2, 0.38, -1.85], [0.46, 8.77, 0.87], [-0.93, -0.5, 0.45], [3.15, -0.35, -1.47]]}

N/C=C\C=C\CN:

Energy above the relaxed shape: 4.81 eV

{"atoms": ["N", "C", "C", "C", "C", "C", "N", "H", "H", "H", "H", "H", "H", "H", "H", "H", "H"],
 "positions": [[2.4, -2.18, -0.02], [1.75, -1.57, -1.22], [0.82, -0.76, -1.33], [0.21, -0.04, -0.02], [-0.68, 1.05, -0.17], [-1.33, 1.65, 1.03], [-2.7, 1.48, 1.23], [2.31, -1.62, 0.74], [3.25, -2.72, -0.45], [1.83, -2.24, -2.28], [0.26, -0.47, -2.19], [0.6, -0.41, 0.94], [-1.19, 1.32, -1.26], [-1.06, 2.7, 1.13], [-0.64, 1.32, 1.98], [-2.82, 0.35, 1.34], [-3.1, 1.84, 0.65]],
 "forces": [[0.07, -1.9, -6.91], [4.65, -7.91, -1.75], [-6.15, 6.29, 3.76], [-0.23, 1.15, -3.47], [-0.05, -2.41, -1.58], [4.31, 0.36, 2.71], [9.02, -12.65, 14.94], [1.03, 1.23, 2.23], [-1.83, 1.91, 2.44], [0.75, 1.67, 3.11], [0.33, -0.28, -0.52], [-0.51, 0.57, -0.26], [1.76, -0.78, 2.77], [-0.34, 0.68, -0.6], [-1.9, 0.11, -1.9], [-0.46, 3.94, -0.8], [-10.43, 8.01, -14.16]]}